Vibrations, computed (gas phase, harmonic)

**CC(=O)OC/N=C\C1CC1, C7H11NO2**

Vibrational wavenumbers, cm⁻¹: 18, 53, 59, 79, 88, 159, 247, 295, 311, 387, 461, 530, 601, 613, 711, 779, 835, 849, 877, 893, 960, 964, 1011, 1014, 1058, 1072, 1085, 1097, 1111, 1128, 1207, 1215, 1227, 1270, 1325, 1357, 1405, 1428, 1435, 1476, 1480, 1483, 1488, 1513, 1720, 1807, 3056, 3067, 3084, 3118, 3143, 3150, 3154, 3182, 3201, 3238, 3252
Zero-point energy: 459.5 kJ/mol
Entropy at 298.15 K (vibrations below 60 cm^-1 counted as 60): 436.6 J/(mol K)
Rotational constants (GHz): 4.382, 0.532, 0.509

**CC(=O)OC/N=C/F, C4H6FNO2**

Vibrational wavenumbers, cm⁻¹: 54, 72, 96, 135, 248, 262, 362, 400, 500, 602, 639, 703, 858, 971, 1006, 1074, 1082, 1086, 1138, 1214, 1269, 1316, 1382, 1408, 1441, 1480, 1487, 1517, 1745, 1803, 3051, 3068, 3144, 3152, 3153, 3185
Zero-point energy: 275.7 kJ/mol
Entropy at 298.15 K (vibrations below 60 cm^-1 counted as 60): 384.3 J/(mol K)
Rotational constants (GHz): 4.294, 1.138, 1.016

**CC(=O)OC/N=C/N(C)C, C6H12N2O2**

Vibrational wavenumbers, cm⁻¹: 49, 55, 64, 94, 95, 147, 172, 198, 220, 293, 355, 372, 399, 474, 504, 604, 629, 704, 860, 898, 986, 1002, 1053, 1072, 1084, 1093, 1134, 1140, 1160, 1178, 1274, 1302, 1315, 1402, 1410, 1432, 1445, 1454, 1474, 1481, 1488, 1489, 1498, 1514, 1517, 1545, 1704, 1789, 3010, 3016, 3023, 3066, 3078, 3085, 3096, 3129, 3138, 3142, 3163, 3180
Zero-point energy: 488.9 kJ/mol
Entropy at 298.15 K (vibrations below 60 cm^-1 counted as 60): 456.0 J/(mol K)
Rotational constants (GHz): 2.509, 0.668, 0.617

**CC(=O)OC/N=C\[N+](=O)[O-], C4H6N2O4**

Vibrational wavenumbers, cm⁻¹: 26, 54, 72, 89, 97, 181, 310, 336, 363, 396, 466, 581, 617, 658, 688, 805, 856, 911, 915, 980, 1010, 1074, 1093, 1104, 1264, 1321, 1329, 1371, 1404, 1426, 1459, 1481, 1487, 1612, 1752, 1813, 3068, 3101, 3144, 3169, 3185, 3208
Zero-point energy: 300.7 kJ/mol
Entropy at 298.15 K (vibrations below 60 cm^-1 counted as 60): 424.4 J/(mol K)
Rotational constants (GHz): 4.312, 0.582, 0.568

**CC(=O)OC/N=C\[SiH3], C4H9NO2Si**

Vibrational wavenumbers, cm⁻¹: 25, 62, 85, 104, 175, 219, 257, 323, 374, 419, 599, 601, 614, 632, 641, 795, 882, 930, 948, 969, 985, 995, 1036, 1060, 1073, 1090, 1267, 1286, 1383, 1401, 1423, 1479, 1487, 1495, 1668, 1809, 2236, 2264, 2271, 3060, 3064, 3076, 3124, 3138, 3183
Zero-point energy: 335.0 kJ/mol
Entropy at 298.15 K (vibrations below 60 cm^-1 counted as 60): 411.9 J/(mol K)
Rotational constants (GHz): 2.693, 1.192, 0.845